## Bond dissociation enthalpy by substituent, computed (isolated molecules, 298.15 K, machine-learned potential, ±0.6 kcal/mol)

substituent: molecule, product, bond dissociation enthalpy (kcal/mol)
- cyano: CS(=O)(=O)CNS(=O)(=O)c1cccc(C#N)c1, CS(=O)(=O)CN[S](=O)=O + N#Cc1c[c]ccc1, 84.9
- vinyl: C=Cc1cccc(S(=O)(=O)NCS(C)(=O)=O)c1, C=Cc1c[c]ccc1 + CS(=O)(=O)CN[S](=O)=O, 86.9
- isopropyl: CC(C)c1cccc(S(=O)(=O)NCS(C)(=O)=O)c1, CC(C)c1c[c]ccc1 + CS(=O)(=O)CN[S](=O)=O, 87.2
- methoxy: COc1cccc(S(=O)(=O)NCS(C)(=O)=O)c1, COc1c[c]ccc1 + CS(=O)(=O)CN[S](=O)=O, 87.2
- carbamoyl: CS(=O)(=O)CNS(=O)(=O)c1cccc(C(N)=O)c1, CS(=O)(=O)CN[S](=O)=O + NC(=O)c1c[c]ccc1, 88.5